Proton affinity by substituent (calculated, gas phase, 298.15 K, machine-learned potential, ±0.02 eV)

substituent: molecule, product, proton affinity (eV)
methylthio: CSN1CCOC(Br)C1, CS[NH+]1CCOC(Br)C1, 9.503
acetoxy: CC(=O)ON1CCOC(Br)C1, CC(=O)O[NH+]1CCOC(Br)C1, 9.460
H: BrC1CNCCO1, BrC1C[NH2+]CCO1, 9.428
cyano: N#CN1CCOC(Br)C1, N#C[NH+]1CCOC(Br)C1, 8.207
aminomethyl: NCN1CCOC(Br)C1, NC[NH+]1CCOC(Br)C1, 9.885
bromo: BrC1CN(Br)CCO1, BrC1C[NH+](Br)CCO1, 9.195
mercapto: SN1CCOC(Br)C1, S[NH+]1CCOC(Br)C1, 9.191
fluoro: FN1CCOC(Br)C1, F[NH+]1CCOC(Br)C1, 8.896
methoxy: CON1CCOC(Br)C1, CO[NH+]1CCOC(Br)C1, 9.338
tert-butyl: CC(C)(C)N1CCOC(Br)C1, CC(C)(C)[NH+]1CCOC(Br)C1, 9.998
methyl: CN1CCOC(Br)C1, C[NH+]1CCOC(Br)C1, 9.704
dimethylamino: CN(C)N1CCOC(Br)C1, CN(C)[NH+]1CCOC(Br)C1, 9.691
ethyl: CCN1CCOC(Br)C1, CC[NH+]1CCOC(Br)C1, 9.812
phenyl: BrC1CN(c2ccccc2)CCO1, BrC1C[NH+](c2ccccc2)CCO1, 9.674
nitro: O=[N+]([O-])N1CCOC(Br)C1, O=[N+]([O-])[NH+]1CCOC(Br)C1, 8.454
ethynyl: C#CN1CCOC(Br)C1, C#C[NH+]1CCOC(Br)C1, 8.930
hydroxymethyl: OCN1CCOC(Br)C1, OC[NH+]1CCOC(Br)C1, 9.580
acetamido: CC(=O)NN1CCOC(Br)C1, CC(=O)N[NH+]1CCOC(Br)C1, 9.476
chloro: ClN1CCOC(Br)C1, Cl[NH+]1CCOC(Br)C1, 9.104
trifluoromethyl: FC(F)(F)N1CCOC(Br)C1, FC(F)(F)[NH+]1CCOC(Br)C1, 8.801

methoxymethyl: COCc1cccnc1C1CC1, COCc1ccc[nH+]c1C1CC1, 10.004
methylthio: CSc1cccnc1C1CC1, CSc1ccc[nH+]c1C1CC1, 9.990
ethyl: CCc1cccnc1C1CC1, CCc1ccc[nH+]c1C1CC1, 9.990
hydroxy: Oc1cccnc1C1CC1, Oc1ccc[nH+]c1C1CC1, 9.874
formyl: O=Cc1cccnc1C1CC1, O=Cc1ccc[nH+]c1C1CC1, 9.592
H: c1ccc(C2CC2)nc1 (2-cyclopropylpyridine), c1ccc(C2CC2)[nH+]c1, 9.941
vinyl: C=Cc1cccnc1C1CC1, C=Cc1ccc[nH+]c1C1CC1, 9.946
dimethylamino: CN(C)c1cccnc1C1CC1, CN(C)c1ccc[nH+]c1C1CC1, 10.075
acetoxy: CC(=O)Oc1cccnc1C1CC1, CC(=O)Oc1ccc[nH+]c1C1CC1, 9.841